**Bonds broken and formed, calculated (gas phase, 298.15 K, bond dissociation enthalpies in kcal/mol, ±0.6 kcal/mol)**

COCOC(=O)c1cccc(OC)c1 + [H][H] → COCO + COc1cccc(C=O)c1
Broken: O-C in COCOC(=O)c1cccc(OC)c1 96.7, H-H in [H][H] 104.1
Formed: O-H in COCO 105.0, C-H in COc1cccc(C=O)c1 91.2
ΔH = 200.8 - 196.2 = 4.6 kcal/mol